**Electron affinities of radicals (calculated, gas phase, 298.15 K, from a machine-learned potential, ±0.03 eV)**

radical	anion	electron affinity (eV)
N#Cc1cscc1C([NH])=O	N#Cc1cscc1C([NH-])=O	3.423
[CH2]C(=O)Nc1ccc2ccc(S(C)(=O)=O)nc2c1	[CH2-]C(=O)Nc1ccc2ccc(S(C)(=O)=O)nc2c1	2.489
CC(=O)[N]c1ccc2ccc(S(C)(=O)=O)nc2c1	CC(=O)[N-]c1ccc2ccc(S(C)(=O)=O)nc2c1	3.267
[CH2]S(=O)(=O)c1ccc2ccc(NC(C)=O)cc2n1	[CH2-]S(=O)(=O)c1ccc2ccc(NC(C)=O)cc2n1	2.528
COC(=O)[CH]NC(=O)c1cccc(N(C)C)c1	COC(=O)[CH-]NC(=O)c1cccc(N(C)C)c1	1.702
COC(=O)C[N]C(=O)c1cccc(N(C)C)c1	COC(=O)C[N-]C(=O)c1cccc(N(C)C)c1	3.091